Geometry, computed (gas phase, Å, at the energy minimum):

26
C8H15NOS
O -0.84 1.72 -0.47
H -1.51 -0.28 0.35
C 1.40 0.49 0.84
N -1.21 -0.97 -0.33
C -2.13 -2.68 1.21
H 2.12 1.96 -0.56
C -0.43 0.91 -1.56
H -1.28 0.84 -2.23
H 1.42 -1.52 0.09
C 0.15 2.59 0.06
H 2.01 2.56 1.08
C -0.05 -0.48 -1.07
H -2.58 -3.66 1.13
H -0.85 -3.01 -0.53
S -0.45 -2.65 1.90
H 0.06 -1.12 -1.95
H 2.31 0.25 1.40
C -1.17 -2.26 0.19
H 2.08 -0.34 -1.02
H -2.79 -1.91 1.59
C 1.50 1.93 0.34
H 0.41 1.37 -2.10
H 0.28 3.44 -0.61
H 0.57 0.38 1.54
C 1.27 -0.51 -0.30
H -0.29 2.95 0.99

Structure: C1CC[C@@H](N[C@@H]2CS2)COC1

26
C8H15NOS
C 0.95 -1.85 1.25
H 1.02 -3.77 2.32
H -1.49 -0.09 0.78
C 1.29 -3.27 1.40
C -1.96 1.78 -0.17
H -0.54 2.47 -1.66
C -1.37 1.76 -1.58
H -2.00 2.83 0.14
H 0.73 -2.00 -0.73
C 0.89 -0.01 -0.32
S 2.77 -2.22 1.48
H 0.77 -0.54 -2.40
H -2.13 2.05 -2.30
H 0.54 -1.35 2.12
H 0.68 2.00 0.40
H -2.99 1.42 -0.20
H 1.22 -3.89 0.51
C 0.48 0.29 -1.76
C 0.34 1.00 0.69
H 1.99 0.05 -0.30
H 0.82 0.80 1.65
H -1.45 1.29 1.85
H 1.02 1.18 -2.09
C -1.18 0.95 0.85
O -0.90 0.47 -1.97
N 0.48 -1.37 0.02

Structure: C1CC[C@@H](N[C@H]2CS2)COC1

23
C7H13NO2
H -1.97 -0.38 0.49
H -3.15 1.11 -1.23
H -0.52 1.53 0.79
H 2.90 -1.00 0.22
N 2.86 -0.01 0.44
C -0.39 -1.71 0.13
C 2.12 0.19 1.68
C -0.07 0.63 0.39
C -2.25 1.06 -1.84
O 0.59 -1.54 1.06
H -0.59 -0.27 -2.21
H -2.10 -1.09 -1.87
H 0.65 0.89 -0.39
H 3.81 0.32 0.54
H 2.50 -0.40 2.52
H 2.18 1.24 1.96
C -1.08 -0.38 -0.14
H -1.63 1.93 -1.60
C 0.66 -0.16 1.48
H 0.14 -0.08 2.43
H -2.55 1.15 -2.88
O -0.62 -2.78 -0.36
C -1.49 -0.23 -1.59

Structure: CC[C@@H]1C[C@H](CN)OC1=O

45
C14H26N2O2S
C 1.33 -2.50 2.09
H 0.73 4.11 -1.81
C 0.10 -1.99 -0.41
H -1.61 -0.19 3.53
H 0.82 -4.13 0.77
H 1.38 -3.14 2.97
H -3.05 -2.69 2.55
H -0.80 3.53 -3.49
H 3.21 3.32 -2.05
C 0.10 2.90 -3.49
C -2.40 -0.69 2.97
O -1.03 -2.71 2.37
H -3.33 -0.47 3.50
S 0.64 0.48 0.83
C -2.21 -2.19 3.02
C 0.92 0.97 -0.90
H 0.00 -1.48 -1.36
H 0.43 2.82 -4.53
H 1.70 2.83 -0.14
C 2.31 2.72 -2.19
C 1.54 -3.31 0.83
H -2.17 -1.74 0.38
H 0.04 -1.02 2.89
C 1.18 3.62 -2.68
N -1.73 -0.83 0.52
H 1.32 0.11 -1.43
C -0.01 -1.77 2.10
H -2.18 -2.51 4.07
H 2.55 1.96 -2.94
H -0.92 1.15 -3.53
H 2.12 -1.75 2.15
C -0.37 1.41 -1.58
O 1.41 -2.48 -0.32
C -2.48 -0.11 1.54
C -0.31 -1.07 0.74
H 2.91 1.60 -0.44
H 2.54 -3.73 0.80
H -0.61 -2.84 -0.41
C 2.00 2.05 -0.84
H -2.14 0.92 1.55
H -1.13 0.64 -1.41
N -0.15 1.55 -3.02
H -3.52 -0.11 1.21
H 1.58 4.42 -3.30
H -0.75 2.32 -1.11

Structure: C1CC[C@@H](S[C@@]23COCC[C@@H]2OCCCN3)CNC1